**Conformers of COc1ccc(N2C[C@H]2S)cc1, calculated (isolated molecules, atoms numbered as in the SMILES, hydrogens last, from a machine-learned potential, ±0.004 eV)**

| conformer | shape | relative energy (eV) |
| --- | --- | --- |
| 1 | C1-O2-C3-C4 -178°; C5-C6-N7-C8 -56°; C8-C9-S10-H21 -94° | 0.000 |
| 2 | C1-O2-C3-C4 -2°; C5-C6-N7-C8 -52°; C8-C9-S10-H21 39° | 0.002 |
| 3 | C1-O2-C3-C4 -179°; C5-C6-N7-C8 -54°; C8-C9-S10-H21 39° | 0.002 |
| 4 | C1-O2-C3-C4 -2°; C5-C6-N7-C8 42°; C8-C9-S10-H21 -90° | 0.060 |